**Tautomers (calculated, isolated molecules, 298.15 K, machine-learned potential, ±3 kJ/mol)**

tautomer A: tautomer B | ΔH (A to B) (kJ/mol) | ΔG (A to B) (kJ/mol)
Nc1ccc(C(=S)Cc2ccco2)cc1: N=C1C=CC(C(=S)Cc2ccco2)=CC1 | 118 | 116
Nc1ccc(C(=S)Cc2ccco2)cc1: N=C1C=CC(C(S)=Cc2ccco2)C=C1 | 108 | 106
Nc1ccc(C(=S)Cc2ccco2)cc1: N=C1C=CC(C(=S)Cc2ccco2)C=C1 | 124 | 125
Nc1ccc(C(=S)Cc2ccco2)cc1: Nc1ccc(C(S)=Cc2ccco2)cc1 | -4 | -6